Computed conformers (gas phase, atoms numbered as in the SMILES, hydrogens last, machine-learned potential, ±0.004 eV)

**N[C@@](O)(Cc1ccccc1)CC1CCC1**

| conformer | shape | ΔE (eV) |
| --- | --- | --- |
| 1 | H16-N1-C2-O3 -66°; N1-C2-O3-H18 65°; N1-C2-C4-C5 -64°; C2-C4-C5-C6 91°; N1-C2-C11-C12 -62° | 0.000 |
| 2 | H16-N1-C2-O3 62°; N1-C2-O3-H18 177°; N1-C2-C4-C5 -176°; C2-C4-C5-C6 86°; N1-C2-C11-C12 -57° | 0.029 |
| 3 | H16-N1-C2-O3 -56°; N1-C2-O3-H18 -63°; N1-C2-C4-C5 -54°; C2-C4-C5-C6 98°; N1-C2-C11-C12 61° | 0.058 |
| 4 | H16-N1-C2-O3 -69°; N1-C2-O3-H18 -46°; N1-C2-C4-C5 175°; C2-C4-C5-C6 66°; N1-C2-C11-C12 -65° | 0.078 |
| 5 | H16-N1-C2-O3 53°; N1-C2-O3-H18 64°; N1-C2-C4-C5 -63°; C2-C4-C5-C6 91°; N1-C2-C11-C12 -59° | 0.085 |

**N[C@@](O)(Cc1ccccc1)C[N+](=O)[O-]**

| conformer | shape | ΔE (eV) |
| --- | --- | --- |
| 1 | H15-N1-C2-O3 53°; N1-C2-O3-H17 -69°; N1-C2-C4-C5 169°; C2-C4-C5-C6 -106°; N1-C2-C11-N12 54°; hydrogen bond O3-H···O14 2.06 Å | 0.000 |
| 2 | H15-N1-C2-O3 46°; N1-C2-O3-H17 -162°; N1-C2-C4-C5 -55°; C2-C4-C5-C6 -80°; N1-C2-C11-N12 -173°; hydrogen bond O3-H···O14 2.00 Å | 0.018 |
| 3 | H15-N1-C2-O3 -62°; N1-C2-O3-H17 -174°; N1-C2-C4-C5 74°; C2-C4-C5-C6 104°; N1-C2-C11-N12 -177°; hydrogen bond O3-H···O14 2.04 Å | 0.029 |
| 4 | H15-N1-C2-O3 -56°; N1-C2-O3-H17 -60°; N1-C2-C4-C5 72°; C2-C4-C5-C6 106°; N1-C2-C11-N12 64°; hydrogen bond O3-H···O13 2.09 Å | 0.042 |
| 5 | H15-N1-C2-O3 -69°; N1-C2-O3-H17 72°; N1-C2-C4-C5 -64°; C2-C4-C5-C6 91°; N1-C2-C11-N12 -48° | 0.050 |

**N[C@@](O)(Cc1ccccc1)Cc1ccncc1**

| conformer | shape | ΔE (eV) |
| --- | --- | --- |
| 1 | H18-N1-C2-O3 64°; N1-C2-O3-H20 -66°; N1-C2-C4-C5 173°; C2-C4-C5-C6 75°; N1-C2-C11-C12 62° | 0.000 |
| 2 | H18-N1-C2-O3 55°; N1-C2-O3-H20 -175°; N1-C2-C4-C5 -55°; C2-C4-C5-C6 95°; N1-C2-C11-C12 176° | 0.025 |
| 3 | H18-N1-C2-O3 59°; N1-C2-O3-H20 178°; N1-C2-C4-C5 73°; C2-C4-C5-C6 136°; N1-C2-C11-C12 178° | 0.043 |
| 4 | H18-N1-C2-O3 -178°; N1-C2-O3-H20 51°; N1-C2-C4-C5 -67°; C2-C4-C5-C6 90°; N1-C2-C11-C12 51° | 0.049 |
| 5 | H18-N1-C2-O3 -166°; N1-C2-O3-H20 33°; N1-C2-C4-C5 178°; C2-C4-C5-C6 76°; N1-C2-C11-C12 50° | 0.054 |

**N[C@@](O)(Cc1ccccc1)OC(F)(F)F**

| conformer | shape | ΔE (eV) |
| --- | --- | --- |
| 1 | H16-N1-C2-O3 50°; N1-C2-O3-H18 171°; N1-C2-C4-C5 -172°; C2-C4-C5-C6 -86°; N1-C2-O11-C12 82° | 0.000 |
| 2 | H16-N1-C2-O3 175°; N1-C2-O3-H18 -40°; N1-C2-C4-C5 -54°; C2-C4-C5-C6 98°; N1-C2-O11-C12 47° | 0.020 |
| 3 | H16-N1-C2-O3 166°; N1-C2-O3-H18 -37°; N1-C2-C4-C5 -54°; C2-C4-C5-C6 100°; N1-C2-O11-C12 -171° | 0.073 |
| 4 | H16-N1-C2-O3 76°; N1-C2-O3-H18 6°; N1-C2-C4-C5 59°; C2-C4-C5-C6 84°; N1-C2-O11-C12 152° | 0.083 |
| 5 | H16-N1-C2-O3 170°; N1-C2-O3-H18 -39°; N1-C2-C4-C5 -55°; C2-C4-C5-C6 100°; N1-C2-O11-C12 -83° | 0.104 |

**N[C@@](O)(Cc1ccco1)C(F)(F)F**

| conformer | shape | ΔE (eV) |
| --- | --- | --- |
| 1 | H14-N1-C2-O3 53°; N1-C2-O3-H16 167°; N1-C2-C4-C5 176°; C2-C4-C5-C6 -121°; N1-C2-C10-F11 50° | 0.000 |
| 2 | H14-N1-C2-O3 44°; N1-C2-O3-H16 85°; N1-C2-C4-C5 -61°; C2-C4-C5-C6 109°; N1-C2-C10-F11 -62° | 0.001 |
| 3 | H14-N1-C2-O3 53°; N1-C2-O3-H16 174°; N1-C2-C4-C5 -175°; C2-C4-C5-C6 82°; N1-C2-C10-F11 -71° | 0.028 |
| 4 | H14-N1-C2-O3 -179°; N1-C2-O3-H16 66°; N1-C2-C4-C5 -52°; C2-C4-C5-C6 122°; N1-C2-C10-F11 -180° | 0.030 |
| 5 | H14-N1-C2-O3 -163°; N1-C2-O3-H16 28°; N1-C2-C4-C5 66°; C2-C4-C5-C6 118°; N1-C2-C10-F11 -59° | 0.042 |

**N[C@@](O)(Cc1ccco1)C(F)F**

| conformer | shape | ΔE (eV) |
| --- | --- | --- |
| 1 | H13-N1-C2-O3 -80°; N1-C2-O3-H15 83°; N1-C2-C4-C5 -59°; C2-C4-C5-C6 111°; N1-C2-C10-F11 -61° | 0.000 |
| 2 | H13-N1-C2-O3 55°; N1-C2-O3-H15 172°; N1-C2-C4-C5 175°; C2-C4-C5-C6 -122°; N1-C2-C10-F11 53° | 0.001 |
| 3 | H13-N1-C2-O3 -62°; N1-C2-O3-H15 -63°; N1-C2-C4-C5 -55°; C2-C4-C5-C6 -70°; N1-C2-C10-F11 66° | 0.007 |
| 4 | H13-N1-C2-O3 -72°; N1-C2-O3-H15 -165°; N1-C2-C4-C5 55°; C2-C4-C5-C6 96°; N1-C2-C10-F11 174° | 0.010 |
| 5 | H13-N1-C2-O3 77°; N1-C2-O3-H15 29°; N1-C2-C4-C5 64°; C2-C4-C5-C6 119°; N1-C2-C10-F11 52° | 0.036 |